Conformers, computed (gas phase, atoms numbered as in the SMILES, hydrogens last, ±0.1 kcal/mol):

**CS[C@@]12CS[C@@](C)(O)[C@H]1OCC[C@@](N)(CO)C2**

conformer	shape	relative energy (kcal/mol)
1	C1-S2-C3-C4 53°; S5-C6-O8-H26 56°; C12-C13-N14-H32 47°; C12-C13-C15-O16 -177°; C13-C15-O16-H36 44°; hydrogen bond O16-H···N14 2.24 Å	0.00
2	C1-S2-C3-C4 36°; S5-C6-O8-H26 62°; C12-C13-N14-H32 54°; C12-C13-C15-O16 54°; C13-C15-O16-H36 29°	3.92
3	C1-S2-C3-C4 -172°; S5-C6-O8-H26 52°; C12-C13-N14-H32 165°; C12-C13-C15-O16 -175°; C13-C15-O16-H36 -83°	4.58
4	C1-S2-C3-C4 -174°; S5-C6-O8-H26 54°; C12-C13-N14-H32 54°; C12-C13-C15-O16 59°; C13-C15-O16-H36 -180°	4.70
5	C1-S2-C3-C4 52°; S5-C6-O8-H26 56°; C12-C13-N14-H32 58°; C12-C13-C15-O16 173°; C13-C15-O16-H36 167°	5.07

**CS[C@@]12CS[C@@](C)(O)[C@H]1OCC[C@](N)(CO)C2**

conformer	shape	relative energy (kcal/mol)
1	C1-S2-C3-C4 38°; S5-C6-O8-H26 61°; C12-C13-N14-H32 68°; C12-C13-C15-O16 67°; C13-C15-O16-H36 78°	0.00
2	C1-S2-C3-C4 43°; S5-C6-O8-H26 60°; C12-C13-N14-H32 -53°; C12-C13-C15-O16 -55°; C13-C15-O16-H36 -174°	0.74
3	C1-S2-C3-C4 39°; S5-C6-O8-H26 62°; C12-C13-N14-H32 -172°; C12-C13-C15-O16 -179°; C13-C15-O16-H36 -170°	0.99
4	C1-S2-C3-C4 50°; S5-C6-O8-H26 57°; C12-C13-N14-H32 46°; C12-C13-C15-O16 67°; C13-C15-O16-H36 -81°	1.10

**CS[C@@]12CS[C@](C)(O)[C@@H]1OCC[C@](N)(CO)C2**

conformer	shape	relative energy (kcal/mol)
1	C1-S2-C3-C4 38°; S5-C6-O8-H26 -88°; C12-C13-N14-H32 168°; C12-C13-C15-O16 60°; C13-C15-O16-H36 173°; hydrogen bond O8-H···O10 1.92 Å	0.00
2	C1-S2-C3-C4 50°; S5-C6-O8-H26 -84°; C12-C13-N14-H32 -14°; C12-C13-C15-O16 172°; C13-C15-O16-H36 -47°; hydrogen bond O8-H···O10 1.96 Å; hydrogen bond O16-H···N14 2.17 Å	0.41
3	C1-S2-C3-C4 34°; S5-C6-O8-H26 -87°; C12-C13-N14-H32 179°; C12-C13-C15-O16 172°; C13-C15-O16-H36 81°; hydrogen bond O8-H···O10 1.93 Å	1.26
4	C1-S2-C3-C4 -56°; S5-C6-O8-H26 -153°; C12-C13-N14-H32 -175°; C12-C13-C15-O16 178°; C13-C15-O16-H36 -173°; hydrogen bond O8-H···O10 1.95 Å	3.01

**O=C(O)[C@@H](NCF)c1ccc(C(F)(F)F)cc1**

conformer	shape	relative energy (kcal/mol)
1	O1-C2-O3-H18 0°; O1-C2-C4-N5 6°; C2-C4-N5-C6 -161°; C4-N5-C6-F7 61°; C2-C4-C8-C9 102°	0.00
2	O1-C2-O3-H18 -2°; O1-C2-C4-N5 -19°; C2-C4-N5-C6 -67°; C4-N5-C6-F7 -59°; C2-C4-C8-C9 111°	1.62
3	O1-C2-O3-H18 0°; O1-C2-C4-N5 -145°; C2-C4-N5-C6 -171°; C4-N5-C6-F7 59°; C2-C4-C8-C9 -72°	2.18
4	O1-C2-O3-H18 -177°; O1-C2-C4-N5 163°; C2-C4-N5-C6 -89°; C4-N5-C6-F7 -63°; C2-C4-C8-C9 135°; hydrogen bond O3-H···N5 1.97 Å	2.95
5	O1-C2-O3-H18 -174°; O1-C2-C4-N5 20°; C2-C4-N5-C6 -161°; C4-N5-C6-F7 60°; C2-C4-C8-C9 -76°	3.17

**C=CC(=O)OCCC(=O)O**

conformer	shape	relative energy (kcal/mol)
1	C1-C2-C3-O4 -1°; C2-C3-O5-C6 -179°; C3-O5-C6-C7 -79°; O5-C6-C7-C8 -174°; C6-C7-C8-O9 2°	0.00
2	C1-C2-C3-O4 -1°; C2-C3-O5-C6 178°; C3-O5-C6-C7 -178°; O5-C6-C7-C8 69°; C6-C7-C8-O9 21°	0.16
3	C1-C2-C3-O4 177°; C2-C3-O5-C6 179°; C3-O5-C6-C7 -81°; O5-C6-C7-C8 -67°; C6-C7-C8-O9 -21°	0.37
4	C1-C2-C3-O4 178°; C2-C3-O5-C6 -179°; C3-O5-C6-C7 -80°; O5-C6-C7-C8 -175°; C6-C7-C8-O9 2°	0.54
5	C1-C2-C3-O4 -178°; C2-C3-O5-C6 -178°; C3-O5-C6-C7 178°; O5-C6-C7-C8 -69°; C6-C7-C8-O9 -21°	0.66

**CC(=O)C[C@@H]1O[C@H]1C=O**

conformer	shape	relative energy (kcal/mol)
1	C1-C2-C4-C5 162°; C2-C4-C5-O6 -88°; O6-C7-C8-O9 -155°	0.00
2	C1-C2-C4-C5 -178°; C2-C4-C5-O6 163°; O6-C7-C8-O9 -150°	0.02
3	C1-C2-C4-C5 90°; C2-C4-C5-O6 -78°; O6-C7-C8-O9 -154°	0.21
4	C1-C2-C4-C5 -98°; C2-C4-C5-O6 162°; O6-C7-C8-O9 -155°	0.97